Electron affinities of radicals, calculated (gas phase, 298.15 K, machine-learned potential, ±3 kJ/mol)

{"radical": "C[N]C(=Nc1cccc(C(N)=O)c1)c1cncs1", "anion": "C[N-]C(=Nc1cccc(C(N)=O)c1)c1cncs1", "electron_affinity_kj_per_mol": 275.6}
{"radical": "CNC(=Nc1cccc(C([NH])=O)c1)c1cncs1", "anion": "CNC(=Nc1cccc(C([NH-])=O)c1)c1cncs1", "electron_affinity_kj_per_mol": 290.4}
{"radical": "[CH2]C(=O)OC(CC1CCC1)c1ccc(Cl)cc1", "anion": "[CH2-]C(=O)OC(CC1CCC1)c1ccc(Cl)cc1", "electron_affinity_kj_per_mol": 200.4}
{"radical": "C=Cc1ccccc1CSC1CC([Si](C)(C)C)CC([N]O)CCN1", "anion": "C=Cc1ccccc1CSC1CC([Si](C)(C)C)CC([N-]O)CCN1", "electron_affinity_kj_per_mol": 55.2}
{"radical": "C=Cc1ccccc1CSC1CC([Si](C)(C)C)CC(N[O])CCN1", "anion": "C=Cc1ccccc1CSC1CC([Si](C)(C)C)CC(N[O-])CCN1", "electron_affinity_kj_per_mol": 115.1}
{"radical": "[NH]CC(=O)C1CCSC1", "anion": "[NH-]CC(=O)C1CCSC1", "electron_affinity_kj_per_mol": 152.1}
{"radical": "N[CH]C(=O)C1CCSC1", "anion": "N[CH-]C(=O)C1CCSC1", "electron_affinity_kj_per_mol": 138.1}
{"radical": "NCC(=O)[C]1CCSC1", "anion": "NCC(=O)[C-]1CCSC1", "electron_affinity_kj_per_mol": 193.2}
{"radical": "[O]Cc1cc2ccc(O)cc2o1", "anion": "[O-]Cc1cc2ccc(O)cc2o1", "electron_affinity_kj_per_mol": 227.5}
{"radical": "[O]c1ccc2cc(CO)oc2c1", "anion": "[O-]c1ccc2cc(CO)oc2c1", "electron_affinity_kj_per_mol": 228.7}
{"radical": "FC(F)(F)CCC([S])CBr", "anion": "FC(F)(F)CCC([S-])CBr", "electron_affinity_kj_per_mol": 290.3}
{"radical": "[CH2]C(=O)NC1CC(F)CO1", "anion": "[CH2-]C(=O)NC1CC(F)CO1", "electron_affinity_kj_per_mol": 175.1}
{"radical": "[C]#CC(Cc1ccc(N)cc1)OC(C)=O", "anion": "[C-]#CC(Cc1ccc(N)cc1)OC(C)=O", "electron_affinity_kj_per_mol": 323.4}
{"radical": "C#CC(Cc1ccc([NH])cc1)OC(C)=O", "anion": "C#CC(Cc1ccc([NH-])cc1)OC(C)=O", "electron_affinity_kj_per_mol": 175.9}
{"radical": "C#CC(Cc1ccc(N)cc1)OC([CH2])=O", "anion": "C#CC(Cc1ccc(N)cc1)OC([CH2-])=O", "electron_affinity_kj_per_mol": 199.5}